Enthalpies of isomers of C14H25N5O4 (calculated, isolated molecules, 298.15 K, ±1.4 kJ/mol)

isomer	enthalpy above the lowest of these (kJ/mol)
CCOc1nnn([C@H](CN2CC[C@@H](C(=O)O)OC2)C(C)(C)C)n1	0.0
CCOc1nnn([C@H](CN2CC[C@H](C(=O)O)OC2)C(C)(C)C)n1	7.8